## Heats of reaction (computed, isolated molecules, 298.15 K, ±3 kJ/mol)

| reaction | type | heat of reaction (kJ/mol) | Gibbs energy of reaction (kJ/mol) |
| --- | --- | --- | --- |
| CSCC=CC(=O)CNC(C)=O + hydrogen ([H][H]) → CSCC=CC(O)CNC(C)=O | hydrogenation of the C=O bond | -57 | -13 |
| CSCC=CC(=O)CNC(C)=O + methane (C) → CC(=O)NCC=O + CC=CCSC | exchange of groups with methane | 46 | 35 |
| CSCC=CC(=O)CNC(C)=O + water (O) → CSCC(O)CC(=O)CNC(C)=O | addition of water to the C=C bond | -42 | 7 |
| CSCC=CC(=O)CNC(C)=O + chlorine (ClCl) → CSCC=CC(=O)CNC(=O)CCl + hydrogen chloride (Cl) | chlorination of a saturated carbon | -104 | -97 |
| CSCC=CC(=O)CNC(C)=O + water (O) → CSCCC(O)C(=O)CNC(C)=O | addition of water to the C=C bond | -28 | 24 |
| CSCC=CC(=O)CNC(C)=O + water (O) → acetic acid (CC(=O)O) + CSCC=CC(=O)CN | hydrolysis of the C(=O)-N bond | 28 | 21 |
| CSCC=CC(=O)CNC(C)=O + hydrogen cyanide (C#N) → CSCC=CC(O)(C#N)CNC(C)=O | addition of hydrogen cyanide to the carbonyl group | -39 | 13 |
| CSCC=CC(=O)CNC(C)=O + hydrogen chloride (Cl) → CSCCC(Cl)C(=O)CNC(C)=O | addition of hydrogen chloride to the C=C bond | -45 | 6 |
| CSCC=CC(=O)CSC + hydrogen bromide (Br) → CSCC(=O)CC(Br)CSC | addition of hydrogen bromide to the C=C bond | -70 | -22 |
| CSCC=CC(=O)CSC + bromine (BrBr) → CSCC(=O)C(Br)C(Br)CSC | addition of bromine to the C=C bond | -92 | -40 |
| CSCC=CC(=O)CSC + methylamine (CN) → CN=C(C=CCSC)CSC + water (O) | imine formation with methylamine | 1 | 7 |
| CSCC=CC(=O)CSC + 1,3-butadiene (C=CC=C) → CSCC(=O)C1CC=CCC1CSC | Diels-Alder reaction with 1,3-butadiene | -150 | -84 |
| CSCC=CC(=O)CSC + water (O) → CSCCC(O)C(=O)CSC | addition of water to the C=C bond | -42 | 10 |
| CSCC=CC(=O)CSC + hydrogen ([H][H]) → CSCCCC(=O)CSC | hydrogenation of the C=C bond | -114 | -76 |
| CSCC=CC(=O)CSC + chlorine (ClCl) → CSCC=CC(=O)CSCCl + hydrogen chloride (Cl) | chlorination of a saturated carbon | -111 | -103 |
| CSCC=CC(=O)CSC + water (O) → CSCC=CC(O)(O)CSC | hydration of the carbonyl group | -15 | 35 |